Conformers, calculated (gas phase, atoms numbered as in the SMILES, hydrogens last, ±0.004 eV)

**C/C=C\[C@@H]1C[C@H]1OC(C)=O**

conformer: shape | relative energy (eV)
1: C2-C3-C4-C5 -148°; C5-C6-O7-C8 157°; C6-O7-C8-C9 179° | 0.000
2: C2-C3-C4-C5 -54°; C5-C6-O7-C8 157°; C6-O7-C8-C9 -179° | 0.033
3: C2-C3-C4-C5 129°; C5-C6-O7-C8 -93°; C6-O7-C8-C9 179° | 0.045
4: C2-C3-C4-C5 -73°; C5-C6-O7-C8 -92°; C6-O7-C8-C9 178° | 0.063
5: C2-C3-C4-C5 37°; C5-C6-O7-C8 -94°; C6-O7-C8-C9 177° | 0.135

**C=CCCC(=O)SCCl**

1: C1-C2-C3-C4 119°; C2-C3-C4-C5 63°; C3-C4-C5-O6 -93°; C4-C5-S7-C8 -172°; C5-S7-C8-Cl9 87° | 0.000
2: C1-C2-C3-C4 2°; C2-C3-C4-C5 71°; C3-C4-C5-O6 35°; C4-C5-S7-C8 -178°; C5-S7-C8-Cl9 -179° | 0.043
3: C1-C2-C3-C4 -117°; C2-C3-C4-C5 -66°; C3-C4-C5-O6 -22°; C4-C5-S7-C8 177°; C5-S7-C8-Cl9 -176° | 0.044
4: C1-C2-C3-C4 -117°; C2-C3-C4-C5 -176°; C3-C4-C5-O6 63°; C4-C5-S7-C8 178°; C5-S7-C8-Cl9 -172° | 0.050
5: C1-C2-C3-C4 118°; C2-C3-C4-C5 178°; C3-C4-C5-O6 -2°; C4-C5-S7-C8 180°; C5-S7-C8-Cl9 180° | 0.055

18
C=CCCC(=O)SCCl conformer 1, 0.000 eV
C -2.7851 -1.5384 0.2809
C -1.5395 -1.0704 0.2297
C -0.8302 -0.7360 -1.0457
C -0.4157 0.7439 -1.1293
C 0.5785 1.0811 -0.0498
O 0.2927 1.5183 1.0338
S 2.2664 0.7023 -0.5242
C 3.0546 1.0048 1.0487
Cl 3.0626 -0.4189 2.1186
H -3.3587 -1.7071 -0.6217
H -3.2612 -1.7673 1.2228
H -0.9928 -0.9079 1.1518
H 0.0656 -1.3534 -1.1472
H -1.4776 -0.9599 -1.8936
H -1.2832 1.3870 -0.9903
H 0.0294 0.9436 -2.1050
H 2.5095 1.7929 1.5579
H 4.0847 1.2854 0.8625

18
C=CCCC(=O)SCCl conformer 2, 0.043 eV
C 0.4657 -1.5997 -1.5898
C 1.4259 -0.6842 -1.7064
C 1.3230 0.7659 -1.3386
C -0.0106 1.1827 -0.7377
C -0.2078 0.6301 0.6564
O 0.6818 0.4795 1.4570
S -1.9025 0.2605 1.0400
C -1.6349 -0.2694 2.7440
Cl -3.1943 -0.7461 3.4347
H 0.6422 -2.6228 -1.8869
H -0.5153 -1.3710 -1.1946
H 2.3868 -0.9901 -2.1051
H 2.1173 1.0088 -0.6304
H 1.5128 1.3692 -2.2291
H -0.8498 0.8939 -1.3722
H -0.0464 2.2697 -0.6366
H -1.2271 0.5451 3.3304
H -0.9667 -1.1221 2.7649

18
C=CCCC(=O)SCCl conformer 3, 0.044 eV
C 1.5844 2.7715 -0.7298
C 0.6015 1.8844 -0.5849
C -0.1163 1.6295 0.7041
C 0.0813 0.2004 1.2051
C -0.5498 -0.8251 0.2912
O -1.4447 -0.5883 -0.4840
S 0.1303 -2.4545 0.4814
C -0.9671 -3.2896 -0.6828
Cl -0.6207 -5.0252 -0.6362
H 2.0746 2.9163 -1.6814
H 1.9170 3.3827 0.0995
H 0.2859 1.2938 -1.4377
H -1.1848 1.8034 0.5705
H 0.2428 2.3217 1.4659
H -0.3845 0.0696 2.1850
H 1.1408 -0.0330 1.3223
H -2.0004 -3.1292 -0.3994
H -0.7903 -2.9285 -1.6888

18
C=CCCC(=O)SCCl conformer 4, 0.050 eV
C 1.3791 2.7444 -1.8029
C 1.7414 1.6370 -1.1581
C 0.8409 0.4668 -0.9231
C 0.6085 0.2293 0.5736
C -0.2227 -1.0119 0.7808
O 0.1324 -2.1191 0.4544
S -1.8059 -0.6951 1.5134
C -2.4145 -2.3932 1.4886
Cl -4.1172 -2.3908 1.9735
H 2.0672 3.5647 -1.9446
H 0.3828 2.8540 -2.2109
H 2.7478 1.5593 -0.7596
H 1.2788 -0.4396 -1.3446
H -0.1167 0.6321 -1.4195
H 0.1235 1.0942 1.0263
H 1.5628 0.0682 1.0779
H -2.3320 -2.7966 0.4864
H -1.8561 -3.0037 2.1883

**C=C(Cl)OC(=O)c1n[nH]c(NC(C)(C)C)n1**

1: C1-C2-O4-C5 108°; C2-O4-C5-O6 -4°; O4-C5-C7-N8 -2°; N9-C10-N11-C12 -168°; C10-N11-C12-C13 -67° | 0.000
2: C1-C2-O4-C5 -108°; C2-O4-C5-O6 4°; O4-C5-C7-N8 -176°; N9-C10-N11-C12 -167°; C10-N11-C12-C13 -67° | 0.015
3: C1-C2-O4-C5 -108°; C2-O4-C5-O6 4°; O4-C5-C7-N8 4°; N9-C10-N11-C12 67°; C10-N11-C12-C13 174° | 0.033
4: C1-C2-O4-C5 108°; C2-O4-C5-O6 -5°; O4-C5-C7-N8 -6°; N9-C10-N11-C12 64°; C10-N11-C12-C13 51° | 0.035
5: C1-C2-O4-C5 108°; C2-O4-C5-O6 -4°; O4-C5-C7-N8 178°; N9-C10-N11-C12 66°; C10-N11-C12-C13 173° | 0.043

**CN(C)CC(=O)OC(=O)Cc1ccc(N)cc1**

1: C1-N2-C4-C5 161°; N2-C4-C5-O6 144°; C4-C5-O7-C8 -39°; C5-O7-C8-O9 -27°; O7-C8-C10-C11 -69° | 0.000
2: C1-N2-C4-C5 -162°; N2-C4-C5-O6 -145°; C4-C5-O7-C8 40°; C5-O7-C8-O9 26°; O7-C8-C10-C11 73° | 0.000
3: C1-N2-C4-C5 -75°; N2-C4-C5-O6 143°; C4-C5-O7-C8 -33°; C5-O7-C8-O9 -40°; O7-C8-C10-C11 -170° | 0.084
4: C1-N2-C4-C5 162°; N2-C4-C5-O6 144°; C4-C5-O7-C8 -36°; C5-O7-C8-O9 -36°; O7-C8-C10-C11 70° | 0.116
5: C1-N2-C4-C5 65°; N2-C4-C5-O6 78°; C4-C5-O7-C8 -58°; C5-O7-C8-O9 -14°; O7-C8-C10-C11 -76° | 0.139

**CC(=O)O[C@@H](O)[C@@H](O)CCC#N**

1: C1-C2-O4-C5 178°; C2-O4-C5-O6 67°; O4-C5-O6-H17 -74°; O4-C5-C7-O8 176°; C5-C7-O8-H19 51°; hydrogen bond O6-H···O3 2.17 Å | 0.000
2: C1-C2-O4-C5 179°; C2-O4-C5-O6 67°; O4-C5-O6-H17 -72°; O4-C5-C7-O8 56°; C5-C7-O8-H19 -56°; hydrogen bond O6-H···O3 2.18 Å | 0.013
3: C1-C2-O4-C5 169°; C2-O4-C5-O6 69°; O4-C5-O6-H17 -67°; O4-C5-C7-O8 -72°; C5-C7-O8-H19 -40°; hydrogen bond O6-H···O3 2.10 Å; hydrogen bond O8-H···O6 2.14 Å | 0.029
4: C1-C2-O4-C5 180°; C2-O4-C5-O6 67°; O4-C5-O6-H17 -78°; O4-C5-C7-O8 58°; C5-C7-O8-H19 -55°; hydrogen bond O6-H···O3 2.24 Å | 0.045
5: C1-C2-O4-C5 180°; C2-O4-C5-O6 64°; O4-C5-O6-H17 -70°; O4-C5-C7-O8 -70°; C5-C7-O8-H19 -48°; hydrogen bond O6-H···O3 2.12 Å | 0.075

**C=C(/C=C\C(C)C)C(F)F**

1: C1-C2-C3-C4 44°; C3-C4-C5-C6 129°; C1-C2-C8-F9 122° | 0.000
2: C1-C2-C3-C4 44°; C3-C4-C5-C6 -110°; C1-C2-C8-F9 0° | 0.033
3: C1-C2-C3-C4 -178°; C3-C4-C5-C6 126°; C1-C2-C8-F9 117° | 0.054
4: C1-C2-C3-C4 -60°; C3-C4-C5-C6 103°; C1-C2-C8-F9 120° | 0.174
5: C1-C2-C3-C4 73°; C3-C4-C5-C6 -2°; C1-C2-C8-F9 121° | 0.193